# Calculated conformers of C[Si](C)(C)[C@@H]1C=C[C@@H](S)C=C1 (isolated molecules, atoms numbered as in the SMILES, hydrogens last, from a machine-learned potential, ±0.4 kJ/mol)

{"conformer": "1", "shape": "C1-Si2-C5-C6 62°; C7-C8-S9-H25 63°", "relative_energy_kj_per_mol": 0.0}
{"conformer": "2", "shape": "C1-Si2-C5-C6 -59°; C7-C8-S9-H25 -77°", "relative_energy_kj_per_mol": 7.0}